**Computed conformers (isolated molecules, atoms numbered as in the SMILES, hydrogens last, ±0.1 kcal/mol)**

C[S@@](=O)C=C=CCc1ccccc1:

conformer: shape, ΔE (kcal/mol)
1: C1-S2-C4-C5 112°; C5-C6-C7-C8 9°; C6-C7-C8-C9 95°, 0.00
2: C1-S2-C4-C5 -47°; C5-C6-C7-C8 108°; C6-C7-C8-C9 104°, 1.31
3: C1-S2-C4-C5 121°; C5-C6-C7-C8 118°; C6-C7-C8-C9 128°, 1.80

C[S@@](=O)C=C=CCl:

1: C1-S2-C4-C5 113°, 0.00
2: C1-S2-C4-C5 -120°, 0.18

C[S@@](=O)C=C=CS:

1: C1-S2-C4-C5 -117°; C5-C6-S7-H13 6°, 0.00
2: C1-S2-C4-C5 -121°; C5-C6-S7-H13 -10°, 0.11
3: C1-S2-C4-C5 9°; C5-C6-S7-H13 2°, 0.29
4: C1-S2-C4-C5 118°; C5-C6-S7-H13 -155°, 0.49
5: C1-S2-C4-C5 -119°; C5-C6-S7-H13 150°, 0.77

C[S@@](=O)C=C=C[Si](C)(C)C:

1: C1-S2-C4-C5 131°; C5-C6-Si7-C8 122°, 0.00
2: C1-S2-C4-C5 -3°; C5-C6-Si7-C8 22°, 1.03
3: C1-S2-C4-C5 -3°; C5-C6-Si7-C8 2°, 1.05

C[S@@](=O)C=C=Cc1ccc(C(F)(F)F)cc1:

1: C1-S2-C4-C5 125°; C5-C6-C7-C8 -5°; C9-C10-C11-F12 -114°, 0.00
2: C1-S2-C4-C5 117°; C5-C6-C7-C8 177°; C9-C10-C11-F12 -20°, 0.24
3: C1-S2-C4-C5 115°; C5-C6-C7-C8 -2°; C9-C10-C11-F12 24°, 0.28
4: C1-S2-C4-C5 115°; C5-C6-C7-C8 -4°; C9-C10-C11-F12 102°, 0.30
5: C1-S2-C4-C5 67°; C5-C6-C7-C8 -3°; C9-C10-C11-F12 -153°, 0.90

C[S@@](=O)C=C=Cc1ccncc1:

1: C1-S2-C4-C5 126°; C5-C6-C7-C8 -5°, 0.00
2: C1-S2-C4-C5 6°; C5-C6-C7-C8 -177°, 0.15
3: C1-S2-C4-C5 3°; C5-C6-C7-C8 1°, 0.38
4: C1-S2-C4-C5 66°; C5-C6-C7-C8 176°, 0.86